Bonds broken and formed (calculated, isolated molecules, 298.15 K, bond dissociation enthalpies in kJ/mol, ±3 kJ/mol)

CSc1c(C(C)=O)cc(OC(C)C(N)=O)c2c(C(N)=O)cccc12 + CCl (chloromethane) -> C (methane) + CSc1c(C(C)=O)cc(OC(C)C(N)=O)c2c(C(N)=O)c(Cl)ccc12; broken H-C in CSc1c(C(C)=O)cc(OC(C)C(N)=O)c2c(C(N)=O)cccc12 472, C-Cl in CCl (chloromethane) 350; formed H-C in C (methane) 438, C-Cl in CSc1c(C(C)=O)cc(OC(C)C(N)=O)c2c(C(N)=O)c(Cl)ccc12 399; ΔH 822 - 837 = -15 kJ/mol